Bonds broken and formed (calculated, gas phase, 298.15 K, bond dissociation enthalpies in kcal/mol, machine-learned potential, ±0.5 kcal/mol)

COCCC(=S)OCC(C)=O + methane (C) → 2-butanone (CCC(C)=O) + COCCC(O)=S
Broken: C-O in COCCC(=S)OCC(C)=O 57.1, C-H in methane (C) 104.7
Formed: C-C in 2-butanone (CCC(C)=O) 84.6, O-H in COCCC(O)=S 84.5
ΔH = 161.8 - 169.1 = -7.3 kcal/mol

FN1CCN(Cc2ccccc2)CC1 + methane (C) → toluene (Cc1ccccc1) + CN1CCN(F)CC1
Broken: C-C in FN1CCN(Cc2ccccc2)CC1 96.0, C-H in methane (C) 104.7
Formed: C-C in toluene (Cc1ccccc1) 103.0, C-H in CN1CCN(F)CC1 92.6
ΔH = 200.7 - 195.6 = 5.1 kcal/mol

CC(C)(C)N=CC=CCCl + chlorine (ClCl) → hydrogen chloride (Cl) + CC(C)(CCl)N=CC=CCCl
Broken: H-C in CC(C)(C)N=CC=CCCl 101.3, Cl-Cl in chlorine (ClCl) 57.8
Formed: H-Cl in hydrogen chloride (Cl) 103.0, C-Cl in CC(C)(CCl)N=CC=CCCl 85.7
ΔH = 159.1 - 188.7 = -29.6 kcal/mol